**Computed deprotonation enthalpies (isolated molecules, 298.15 K, from a machine-learned potential, ±0.6 kcal/mol)**

**O=C(F)CCC(=O)c1ccc([N+](=O)[O-])cc1**

ion formed,atom,deprotonation enthalpy (kcal/mol)
O=C(F)C[CH-]C(=O)c1ccc([N+](=O)[O-])cc1,C,339.7
O=C(F)[CH-]CC(=O)c1ccc([N+](=O)[O-])cc1,C,339.9

**COc1cc(C#N)c(C(=O)O)o1**

ion formed,atom,deprotonation enthalpy (kcal/mol)
COc1cc(C#N)c(C(=O)[O-])o1,O,330.4

**CC(=O)Nc1nnc[nH]1**

ion formed,atom,deprotonation enthalpy (kcal/mol)
CC(=O)Nc1nnc[n-]1,N,332.8
CC(=O)[N-]c1nnc[nH]1,N,336.4
[CH2-]C(=O)Nc1nnc[nH]1,C,354.5

**CC(=O)OC(C)Cc1ccc(Cl)cc1**

ion formed,atom,deprotonation enthalpy (kcal/mol)
[CH2-]C(=O)OC(C)Cc1ccc(Cl)cc1,C,364.6

**C#Cc1cc2cccc(C#C)c2[nH]1**

ion formed,atom,deprotonation enthalpy (kcal/mol)
C#Cc1cc2cccc(C#C)c2[n-]1,N,342.1
[C-]#Cc1cc2cccc(C#C)c2[nH]1,C,362.7
[C-]#Cc1cccc2cc(C#C)[nH]c12,C,364.2

**NCC1CC(N)OC1=O**

ion formed,atom,deprotonation enthalpy (kcal/mol)
NC[C-]1CC(N)OC1=O,C,366.0
[NH-]CC1CC(N)OC1=O,N,376.8

**CCCC(N)CC(=O)OC**

ion formed,atom,deprotonation enthalpy (kcal/mol)
CCCC(N)[CH-]C(=O)OC,C,367.6
CCCC([NH-])CC(=O)OC,N,388.2

**CN(c1[nH]nc2nccnc12)C1CCC2CCCC2N1**

ion formed,atom,deprotonation enthalpy (kcal/mol)
CN(c1[n-]nc2nccnc12)C1CCC2CCCC2N1,N,338.4